# Enthalpies of homolysis, computed (gas phase, 298.15 K, some bonds left out, ±3 kJ/mol)

## NCC1CC(CNc2nsc3nnc(NN)nc23)SN1

| bond | radicals formed | enthalpy of homolysis (kJ/mol) |
| --- | --- | --- |
| C-N | [NH]CC1CC(CN)NS1 + NNc1nnc2sn[c]c2n1 | 453 |
| N-H | [NH]CC1CC(CNc2nsc3nnc(NN)nc23)SN1 + [H] | 423 |
| C-H | NCC1[CH]C(CNc2nsc3nnc(NN)nc23)SN1 + [H] | 407 |
| N-H | NCC1CC(C[N]c2nsc3nnc(NN)nc23)SN1 + [H] | 393 |
| C-H | NCC1C[C](CNc2nsc3nnc(NN)nc23)SN1 + [H] | 389 |
| C-H | NC[C]1CC(CNc2nsc3nnc(NN)nc23)SN1 + [H] | 387 |
| C-N | NCC1CC(CNc2nsc3nn[c]nc23)SN1 + [NH]N | 385 |
| C-H | N[CH]C1CC(CNc2nsc3nnc(NN)nc23)SN1 + [H] | 380 |
| C-H | NCC1CC([CH]Nc2nsc3nnc(NN)nc23)SN1 + [H] | 380 |
| C-N | [NH2] + [CH2]C1CC(CNc2nsc3nnc(NN)nc23)SN1 | 361 |
| N-H | [NH]Nc1nnc2snc(NCC3CC(CN)NS3)c2n1 + [H] | 342 |
| C-C | [CH2]N + NNc1nnc2snc(NCC3C[CH]NS3)c2n1 | 338 |
| N-H | NCC1CC(CNc2nsc3nnc(NN)nc23)S[N]1 + [H] | 332 |
| N-H | NCC1CC(CNc2nsc3nnc([N]N)nc23)SN1 + [H] | 328 |
| C-N | [CH2]C1CC(CN)NS1 + [NH]c1nsc2nnc(NN)nc12 | 326 |
| C-C | NCC1C[CH]SN1 + [CH2]Nc1nsc2nnc(NN)nc12 | 313 |
| N-N | [NH]c1nnc2snc(NCC3CC(CN)NS3)c2n1 + [NH2] | 265 |

## NCC1CC(Cl)NC(NC(=O)c2ccnc3[nH]cnc23)C1

| bond | radicals formed | enthalpy of homolysis (kJ/mol) |
| --- | --- | --- |
| C-H | NCC1CC(Cl)NC(NC(=O)c2[c]cnc3[nH]cnc23)C1 + [H] | 487 |
| C-H | NCC1CC(Cl)NC(NC(=O)c2ccnc3[nH][c]nc23)C1 + [H] | 485 |
| N-H | NCC1CC(Cl)NC([N]C(=O)c2ccnc3[nH]cnc23)C1 + [H] | 473 |
| C-H | NCC1CC(Cl)NC(NC(=O)c2c[c]nc3[nH]cnc23)C1 + [H] | 458 |
| C-C | NCC1CC(Cl)NC(N[C]=O)C1 + [c]1ccnc2[nH]cnc12 | 450 |
| N-H | NCC1CC(Cl)NC(NC(=O)c2ccnc3c2N=C[N]3)C1 + [H] | 447 |
| C-N | [NH]C1CC(CN)CC(Cl)N1 + O=[C]c1ccnc2[nH]cnc12 | 438 |
| N-H | NCC1CC(Cl)[N]C(NC(=O)c2ccnc3[nH]cnc23)C1 + [H] | 425 |
| C-H | NCC1[CH]C(NC(=O)c2ccnc3[nH]cnc23)NC(Cl)C1 + [H] | 424 |
| N-H | [NH]CC1CC(Cl)NC(NC(=O)c2ccnc3[nH]cnc23)C1 + [H] | 421 |
| C-N | NCC1C[CH]NC(Cl)C1 + [NH]C(=O)c1ccnc2[nH]cnc12 | 412 |
| C-H | NC[C]1CC(Cl)NC(NC(=O)c2ccnc3[nH]cnc23)C1 + [H] | 408 |
| C-H | NCC1C[C](Cl)NC(NC(=O)c2ccnc3[nH]cnc23)C1 + [H] | 398 |
| C-H | N[CH]C1CC(Cl)NC(NC(=O)c2ccnc3[nH]cnc23)C1 + [H] | 385 |
| C-H | NCC1C[C](NC(=O)c2ccnc3[nH]cnc23)NC(Cl)C1 + [H] | 374 |
| C-N | [NH2] + [CH2]C1CC(Cl)NC(NC(=O)c2ccnc3[nH]cnc23)C1 | 359 |
| C-Cl | NCC1C[CH]NC(NC(=O)c2ccnc3[nH]cnc23)C1 + [Cl] | 345 |
| C-C | [CH2]N + O=C(NC1C[CH]CC(Cl)N1)c1ccnc2[nH]cnc12 | 343 |

## NCC1CC(O)CS1

| bond | radicals formed | enthalpy of homolysis (kJ/mol) |
| --- | --- | --- |
| O-H | NCC1CC([O])CS1 + [H] | 460 |
| N-H | [NH]CC1CC(O)CS1 + [H] | 425 |
| C-H | NCC1[CH]C(O)CS1 + [H] | 415 |
| C-O | NCC1C[CH]CS1 + [OH] | 410 |
| C-H | NCC1C[C](O)CS1 + [H] | 404 |
| C-H | N[CH]C1CC(O)CS1 + [H] | 390 |
| C-H | NC[C]1CC(O)CS1 + [H] | 388 |
| C-H | NCC1CC(O)[CH]S1 + [H] | 383 |
| C-N | [NH2] + [CH2]C1CC(O)CS1 | 372 |
| C-C | [CH2]N + OC1C[CH]SC1 | 325 |

## NCC1CC1C(O)c1ccnnc1NN

| bond | radicals formed | enthalpy of homolysis (kJ/mol) |
| --- | --- | --- |
| O-H | NCC1CC1C([O])c1ccnnc1NN + [H] | 466 |
| C-H | NCC1CC1C(O)c1[c]cnnc1NN + [H] | 466 |
| C-H | NCC1CC1C(O)c1c[c]nnc1NN + [H] | 457 |
| C-H | NCC1[CH]C1C(O)c1ccnnc1NN + [H] | 456 |
| C-H | NCC1C[C]1C(O)c1ccnnc1NN + [H] | 449 |
| C-H | NC[C]1CC1C(O)c1ccnnc1NN + [H] | 442 |
| N-H | [NH]CC1CC1C(O)c1ccnnc1NN + [H] | 425 |
| C-C | NCC1CC1[CH]O + NNc1[c]ccnn1 | 413 |
| C-C | [CH2]N + NNc1nnccc1C(O)C1[CH]C1 | 402 |
| C-H | N[CH]C1CC1C(O)c1ccnnc1NN + [H] | 386 |
| C-N | NCC1CC1C(O)c1[c]nncc1 + [NH]N | 375 |
| C-O | NCC1CC1[CH]c1ccnnc1NN + [OH] | 366 |
| C-N | [NH2] + [CH2]C1CC1C(O)c1ccnnc1NN | 366 |
| C-C | NCC1[CH]C1 + NNc1nnccc1[CH]O | 363 |
| C-H | NCC1CC1[C](O)c1ccnnc1NN + [H] | 344 |
| N-H | [NH]Nc1nnccc1C(O)C1CC1CN + [H] | 340 |
| N-H | NCC1CC1C(O)c1ccnnc1[N]N + [H] | 335 |
| N-N | [NH]c1nnccc1C(O)C1CC1CN + [NH2] | 262 |

## NCC1CCC(CC(=O)C2CCNC2)O1

| bond | radicals formed | enthalpy of homolysis (kJ/mol) |
| --- | --- | --- |
| N-H | [NH]CC1CCC(CC(=O)C2CCNC2)O1 + [H] | 427 |
| C-H | NCC1[CH]CC(CC(=O)C2CCNC2)O1 + [H] | 418 |
| C-H | NCC1C[CH]C(CC(=O)C2CCNC2)O1 + [H] | 417 |
| C-H | NCC1CCC(CC(=O)C2[CH]CNC2)O1 + [H] | 416 |
| C-H | NC[C]1CCC(CC(=O)C2CCNC2)O1 + [H] | 399 |
| C-H | NCC1CC[C](CC(=O)C2CCNC2)O1 + [H] | 394 |
| C-H | N[CH]C1CCC(CC(=O)C2CCNC2)O1 + [H] | 391 |
| C-H | NCC1CCC([CH]C(=O)C2CCNC2)O1 + [H] | 390 |
| C-H | NCC1CCC(CC(=O)C2C[CH]NC2)O1 + [H] | 389 |
| N-H | NCC1CCC(CC(=O)C2CC[N]C2)O1 + [H] | 387 |
| C-H | NCC1CCC(CC(=O)C2[CH]NCC2)O1 + [H] | 378 |
| C-N | [NH2] + [CH2]C1CCC(CC(=O)C2CCNC2)O1 | 372 |
| C-H | NCC1CCC(CC(=O)[C]2CCNC2)O1 + [H] | 368 |
| C-C | [CH2]C1CCC(CN)O1 + O=[C]C1CCNC1 | 358 |
| C-C | NCC1CCC(C[C]=O)O1 + [CH]1CCNC1 | 346 |
| C-C | NCC1CC[CH]O1 + [CH2]C(=O)C1CCNC1 | 343 |
| C-C | [CH2]N + O=C(CC1CC[CH]O1)C1CCNC1 | 337 |

## NCC1CCC(NC(=O)COC(=O)c2cnc3ccccc3n2)O1

| bond | radicals formed | enthalpy of homolysis (kJ/mol) |
| --- | --- | --- |
| C-H | NCC1CCC(NC(=O)COC(=O)c2cnc3[c]cccc3n2)O1 + [H] | 481 |
| C-H | NCC1CCC(NC(=O)COC(=O)c2cnc3ccc[c]c3n2)O1 + [H] | 481 |
| N-H | NCC1CCC([N]C(=O)COC(=O)c2cnc3ccccc3n2)O1 + [H] | 474 |
| C-H | NCC1CCC(NC(=O)COC(=O)c2cnc3cc[c]cc3n2)O1 + [H] | 474 |
| C-H | NCC1CCC(NC(=O)COC(=O)c2cnc3c[c]ccc3n2)O1 + [H] | 473 |
| C-H | NCC1CCC(NC(=O)COC(=O)c2[c]nc3ccccc3n2)O1 + [H] | 451 |
| C-N | [NH]C1CCC(CN)O1 + O=[C]COC(=O)c1cnc2ccccc2n1 | 427 |
| C-N | NCC1CC[CH]O1 + [NH]C(=O)COC(=O)c1cnc2ccccc2n1 | 423 |
| C-O | NCC1CCC(NC(=O)C[O])O1 + O=[C]c1cnc2ccccc2n1 | 422 |
| C-H | NCC1C[CH]C(NC(=O)COC(=O)c2cnc3ccccc3n2)O1 + [H] | 418 |
| C-C | NCC1CCC(NC(=O)CO[C]=O)O1 + [c]1cnc2ccccc2n1 | 418 |
| N-H | [NH]CC1CCC(NC(=O)COC(=O)c2cnc3ccccc3n2)O1 + [H] | 415 |
| C-H | NCC1CC[C](NC(=O)COC(=O)c2cnc3ccccc3n2)O1 + [H] | 415 |
| C-H | NCC1[CH]CC(NC(=O)COC(=O)c2cnc3ccccc3n2)O1 + [H] | 413 |
| C-H | NC[C]1CCC(NC(=O)COC(=O)c2cnc3ccccc3n2)O1 + [H] | 399 |
| C-H | NCC1CCC(NC(=O)[CH]OC(=O)c2cnc3ccccc3n2)O1 + [H] | 393 |
| C-H | N[CH]C1CCC(NC(=O)COC(=O)c2cnc3ccccc3n2)O1 + [H] | 391 |
| C-N | [NH2] + [CH2]C1CCC(NC(=O)COC(=O)c2cnc3ccccc3n2)O1 | 381 |
| C-O | [CH2]C(=O)NC1CCC(CN)O1 + [O]C(=O)c1cnc2ccccc2n1 | 379 |
| C-C | NCC1CCC(N[C]=O)O1 + [CH2]OC(=O)c1cnc2ccccc2n1 | 369 |
| C-C | [CH2]N + O=C(COC(=O)c1cnc2ccccc2n1)NC1CC[CH]O1 | 347 |